Bond dissociation enthalpies (computed, gas phase, 298.15 K, from a machine-learned potential, ±1.8 kJ/mol):

O=C(O)COCCl

{"bond": "O-H", "radicals_formed": "[O]C(=O)COCCl + hydrogen atom, [H]", "bond_dissociation_enthalpy_kj_per_mol": 466.6}
{"bond": "C-O", "radicals_formed": "O=[C]COCCl + hydroxyl radical, [OH]", "bond_dissociation_enthalpy_kj_per_mol": 455.8}
{"bond": "C-H", "radicals_formed": "O=C(O)CO[CH]Cl + hydrogen atom, [H]", "bond_dissociation_enthalpy_kj_per_mol": 409.3}
{"bond": "C-H", "radicals_formed": "O=C(O)[CH]OCCl + hydrogen atom, [H]", "bond_dissociation_enthalpy_kj_per_mol": 380.9}
{"bond": "C-C", "radicals_formed": "O=[C]O + [CH2]OCCl", "bond_dissociation_enthalpy_kj_per_mol": 371.3}
{"bond": "C-O", "radicals_formed": "[O]CC(=O)O + [CH2]Cl", "bond_dissociation_enthalpy_kj_per_mol": 365.4}
{"bond": "C-Cl", "radicals_formed": "[CH2]OCC(=O)O + chlorine atom, [Cl]", "bond_dissociation_enthalpy_kj_per_mol": 353.4}
{"bond": "C-O", "radicals_formed": "[CH2]C(=O)O + [O]CCl", "bond_dissociation_enthalpy_kj_per_mol": 332.4}

O=C(O)COCF

{"bond": "C-F", "radicals_formed": "[CH2]OCC(=O)O + fluorine atom, [F]", "bond_dissociation_enthalpy_kj_per_mol": 489.1}
{"bond": "O-H", "radicals_formed": "[O]C(=O)COCF + hydrogen atom, [H]", "bond_dissociation_enthalpy_kj_per_mol": 465.9}
{"bond": "C-O", "radicals_formed": "O=[C]COCF + hydroxyl radical, [OH]", "bond_dissociation_enthalpy_kj_per_mol": 455.7}
{"bond": "C-H", "radicals_formed": "O=C(O)CO[CH]F + hydrogen atom, [H]", "bond_dissociation_enthalpy_kj_per_mol": 420.6}
{"bond": "C-O", "radicals_formed": "[O]CC(=O)O + [CH2]F", "bond_dissociation_enthalpy_kj_per_mol": 397.2}
{"bond": "C-H", "radicals_formed": "O=C(O)[CH]OCF + hydrogen atom, [H]", "bond_dissociation_enthalpy_kj_per_mol": 380.1}
{"bond": "C-C", "radicals_formed": "O=[C]O + [CH2]OCF", "bond_dissociation_enthalpy_kj_per_mol": 370.8}
{"bond": "C-O", "radicals_formed": "[CH2]C(=O)O + [O]CF", "bond_dissociation_enthalpy_kj_per_mol": 324.2}

O=C(O)COCO

{"bond": "O-H", "radicals_formed": "[O]C(=O)COCO + hydrogen atom, [H]", "bond_dissociation_enthalpy_kj_per_mol": 461.0}
{"bond": "C-O", "radicals_formed": "O=[C]COCO + hydroxyl radical, [OH]", "bond_dissociation_enthalpy_kj_per_mol": 454.1}
{"bond": "O-H", "radicals_formed": "[O]COCC(=O)O + hydrogen atom, [H]", "bond_dissociation_enthalpy_kj_per_mol": 437.2}
{"bond": "C-O", "radicals_formed": "[CH2]OCC(=O)O + hydroxyl radical, [OH]", "bond_dissociation_enthalpy_kj_per_mol": 415.3}
{"bond": "C-H", "radicals_formed": "O=C(O)CO[CH]O + hydrogen atom, [H]", "bond_dissociation_enthalpy_kj_per_mol": 398.0}
{"bond": "C-O", "radicals_formed": "[O]CC(=O)O + [CH2]O", "bond_dissociation_enthalpy_kj_per_mol": 379.7}
{"bond": "C-H", "radicals_formed": "O=C(O)[CH]OCO + hydrogen atom, [H]", "bond_dissociation_enthalpy_kj_per_mol": 373.6}
{"bond": "C-C", "radicals_formed": "O=[C]O + [CH2]OCO", "bond_dissociation_enthalpy_kj_per_mol": 368.8}
{"bond": "C-O", "radicals_formed": "[CH2]C(=O)O + [O]CO", "bond_dissociation_enthalpy_kj_per_mol": 329.1}